Enthalpies of homolysis, computed (isolated molecules, 298.15 K, machine-learned potential, ±0.5 kcal/mol):

Clc1ccc2nc(Cl)[nH]c2c1:

{"bond": "C-Cl", "radicals_formed": "[Cl] + Clc1nc2cc[c]cc2[nH]1", "enthalpy_of_homolysis_kcal_per_mol": 96.8}
{"bond": "N-H", "radicals_formed": "ClC1=Nc2ccc(Cl)cc2[N]1 + [H]", "enthalpy_of_homolysis_kcal_per_mol": 96.9}
{"bond": "C-Cl", "radicals_formed": "Clc1ccc2n[c][nH]c2c1 + [Cl]", "enthalpy_of_homolysis_kcal_per_mol": 98.7}
{"bond": "C-H", "radicals_formed": "Clc1[c]cc2nc(Cl)[nH]c2c1 + [H]", "enthalpy_of_homolysis_kcal_per_mol": 114.9}
{"bond": "C-H", "radicals_formed": "Clc1c[c]c2nc(Cl)[nH]c2c1 + [H]", "enthalpy_of_homolysis_kcal_per_mol": 115.1}
{"bond": "C-H", "radicals_formed": "Clc1[c]c2[nH]c(Cl)nc2cc1 + [H]", "enthalpy_of_homolysis_kcal_per_mol": 115.6}

CC(C)(C)C1COC(P(C)(C)=O)C1:

{"bond": "C-P", "radicals_formed": "CC(C)(C)C1C[CH]OC1 + C[P](C)=O", "enthalpy_of_homolysis_kcal_per_mol": 78.5}
{"bond": "C-C", "radicals_formed": "C[C](C)C + CP(C)(=O)C1C[CH]CO1", "enthalpy_of_homolysis_kcal_per_mol": 84.0}
{"bond": "C-P", "radicals_formed": "C[P](=O)C1CC(C(C)(C)C)CO1 + [CH3]", "enthalpy_of_homolysis_kcal_per_mol": 85.6}
{"bond": "C-C", "radicals_formed": "[CH3] + C[C](C)C1COC(P(C)(C)=O)C1", "enthalpy_of_homolysis_kcal_per_mol": 86.4}
{"bond": "C-H", "radicals_formed": "CC(C)(C)C1CO[C](P(C)(C)=O)C1 + [H]", "enthalpy_of_homolysis_kcal_per_mol": 88.9}
{"bond": "C-H", "radicals_formed": "CC(C)(C)C1[CH]OC(P(C)(C)=O)C1 + [H]", "enthalpy_of_homolysis_kcal_per_mol": 93.3}
{"bond": "C-H", "radicals_formed": "CC(C)(C)[C]1COC(P(C)(C)=O)C1 + [H]", "enthalpy_of_homolysis_kcal_per_mol": 96.1}
{"bond": "C-H", "radicals_formed": "CC(C)(C)C1[CH]C(P(C)(C)=O)OC1 + [H]", "enthalpy_of_homolysis_kcal_per_mol": 96.5}
{"bond": "C-H", "radicals_formed": "[CH2]C(C)(C)C1COC(P(C)(C)=O)C1 + [H]", "enthalpy_of_homolysis_kcal_per_mol": 101.5}
{"bond": "C-H", "radicals_formed": "[CH2]P(C)(=O)C1CC(C(C)(C)C)CO1 + [H]", "enthalpy_of_homolysis_kcal_per_mol": 102.7}